**Computed deprotonation enthalpies (isolated molecules, 298.15 K, ±2 kJ/mol)**

C#CC=C=CC:

| ion formed | atom | deprotonation enthalpy (kJ/mol) |
| --- | --- | --- |
| [C-]#CC=C=CC | C | 1566 |

C#CC=C=CCS(C)=O:

| ion formed | atom | deprotonation enthalpy (kJ/mol) |
| --- | --- | --- |
| C#CC=C=C[CH-]S(C)=O | C | 1493 |
| [C-]#CC=C=CCS(C)=O | C | 1519 |
| C#CC=C=CCS([CH2-])=O | C | 1543 |

C#CCC=C=CC=O:

| ion formed | atom | deprotonation enthalpy (kJ/mol) |
| --- | --- | --- |
| [C-]#CCC=C=CC=O | C | 1551 |

C#CCC=C=CCC=O:

| ion formed | atom | deprotonation enthalpy (kJ/mol) |
| --- | --- | --- |
| C#CCC=C=C[CH-]C=O | C | 1452 |
| [C-]#CCC=C=CCC=O | C | 1565 |

C#CCC=C=CCCC#N:

| ion formed | atom | deprotonation enthalpy (kJ/mol) |
| --- | --- | --- |
| C#CCC=C=CC[CH-]C#N | C | 1541 |
| [C-]#CCC=C=CCCC#N | C | 1553 |

C#CCC=C=CCP(C)C:

| ion formed | atom | deprotonation enthalpy (kJ/mol) |
| --- | --- | --- |
| [C-]#CCC=C=CCP(C)C | C | 1570 |

C#CCC=C=Cc1ccc(OC)cc1:

| ion formed | atom | deprotonation enthalpy (kJ/mol) |
| --- | --- | --- |
| [C-]#CCC=C=Cc1ccc(OC)cc1 | C | 1566 |